Distorted molecules: calculated forces (kJ/mol/nm, ±9) and positions (nm); atoms in the order of the SMILES, hydrogens last

OCCCOCOCC1CC1

Energy above the relaxed shape: 546.8 kJ/mol

O1: force (-4192, 3887, 715); at (-0.1029, -0.1495, -0.1386)
C2: force (5887, -2686, 1521); at (0.0011, -0.2230, -0.1306)
C3: force (-636, -457, -899); at (0.1400, -0.1628, -0.1863)
C4: force (-6395, 1051, 5464); at (0.1855, -0.0308, -0.1381)
O5: force (-1476, -392, -1738); at (0.2137, -0.0569, 0.0162)
C6: force (-2781, 6771, -17520); at (0.2085, 0.0546, 0.0955)
O7: force (2742, -126, 151); at (0.0910, 0.1446, 0.0844)
C8: force (-2166, -5169, -855); at (-0.0108, 0.0916, 0.1556)
C9: force (6510, 3362, 2579); at (-0.1426, 0.1646, 0.1463)
C10: force (-3685, -747, 3732); at (-0.2676, 0.1027, 0.1600)
C11: force (-1521, -651, -2884); at (-0.2215, 0.1506, 0.0304)
H12: force (-755, 486, -1661); at (-0.1219, -0.1354, -0.2282)
H13: force (835, -504, -466); at (-0.0224, -0.3204, -0.1722)
H14: force (-61, -198, 302); at (0.0229, -0.2390, -0.0256)
H15: force (-487, -98, -476); at (0.2223, -0.2338, -0.1690)
H16: force (406, -667, -528); at (0.1199, -0.1402, -0.2912)
H17: force (2902, 1043, -1444); at (0.2593, 0.0282, -0.1730)
H18: force (2735, -2417, 168); at (0.0833, 0.0532, -0.1403)
H19: force (4997, -2300, 13395); at (0.2452, 0.0429, 0.1729)
H20: force (-1782, -1398, 2147); at (0.2909, 0.1318, 0.0302)
H21: force (-571, 1872, 1245); at (-0.0221, -0.0185, 0.1035)
H22: force (13, 525, 423); at (0.0170, 0.0635, 0.2572)
H23: force (-1447, -1495, -1069); at (-0.1139, 0.2673, 0.1953)
H24: force (100, -835, 282); at (-0.2715, -0.0026, 0.1697)
H25: force (1024, -684, -1988); at (-0.3415, 0.1534, 0.2346)
H26: force (-64, 854, 248); at (-0.1972, 0.0669, -0.0377)
H27: force (-132, 972, -846); at (-0.2794, 0.2303, -0.0056)

Bond to hydrogen, length, relaxed length, force on H away from its neighbour:
O1–H12 0.0927 0.0958 1835
C2–H13 0.1085 0.1093 450
C2–H14 0.1084 0.1088 309
C3–H15 0.1101 0.1092 -376
C3–H16 0.1092 0.1093 295
C4–H17 0.1007 0.1096 3238
C4–H18 0.1323 0.1091 -3650
C6–H19 0.0865 0.1092 14424
C6–H20 0.1304 0.1093 -3028
C8–H21 0.1223 0.1093 -2162
C8–H22 0.1090 0.1096 262
C9–H23 0.1174 0.1081 -2109
C10–H24 0.1058 0.1080 853
C10–H25 0.1166 0.1079 -2218
C11–H26 0.1106 0.1081 -813
C11–H27 0.1049 0.1079 1102

C#CC[C@@H]1C=C1c1ccc(C#N)cc1

Energy above the relaxed shape: 339.6 kJ/mol

C1: force (-5587, -6840, -3157); at (0.1669, 0.0391, 0.3443)
C2: force (3884, 5347, 2496); at (0.0911, -0.0519, 0.3031)
C3: force (-678, -3308, -3134); at (0.0052, -0.1527, 0.2653)
C4: force (1422, -655, 1394); at (-0.1181, -0.1121, 0.1799)
C5: force (2844, 3214, -189); at (-0.1829, -0.1986, 0.0724)
C6: force (-1333, -917, -3662); at (-0.1022, -0.0935, 0.0390)
C7: force (-1543, -642, 4410); at (-0.0451, -0.0107, -0.0808)
C8: force (-4407, -7527, 9153); at (0.0354, 0.1050, -0.0405)
C9: force (3982, 8138, -10223); at (0.0928, 0.1724, -0.1231)
C10: force (2690, 2852, 234); at (0.0507, 0.1464, -0.2662)
C11: force (964, -1132, 979); at (0.1069, 0.2388, -0.3788)
N12: force (-1724, -969, 1366); at (0.1768, 0.2981, -0.4537)
C13: force (1237, 2102, -6886); at (-0.0282, 0.0400, -0.2957)
C14: force (-1666, -3611, 4858); at (-0.0864, -0.0375, -0.2098)
H15: force (3113, 3948, 1721); at (0.2218, 0.1111, 0.3762)
H16: force (-688, 679, 282); at (0.0674, -0.2269, 0.2055)
H17: force (-485, -498, 1470); at (-0.0276, -0.2133, 0.3444)
H18: force (-1169, 937, 437); at (-0.1737, -0.0461, 0.2398)
H19: force (-499, -688, -78); at (-0.2359, -0.2848, 0.0445)
H20: force (-635, -480, -1972); at (0.0570, 0.1199, 0.0729)
H21: force (-680, -1772, -319); at (0.1509, 0.2693, -0.1025)
H22: force (-29, 648, 883); at (-0.0417, 0.0149, -0.4041)
H23: force (987, 1171, -63); at (-0.1558, -0.1245, -0.2280)

Bond to hydrogen, length, relaxed length, force on H away from its neighbour:
C1–H15 0.0960 0.1062 5313
C3–H16 0.1138 0.1091 -967
C3–H17 0.1049 0.1091 1548
C4–H18 0.1050 0.1089 1457
C5–H19 0.1050 0.1073 838
C8–H20 0.1164 0.1082 -2101
C9–H21 0.1148 0.1080 -1896
C13–H22 0.1121 0.1080 -996
C14–H23 0.1128 0.1080 -1501